Reaction energies (calculated, gas phase, 298.15 K, ±0.5 to 1 kcal/mol)

reaction: type, ΔH (kcal/mol), Gibbs energy of reaction (kcal/mol)
- C=CC1CCN(Br)C(=O)C1 + [H][H] -> CCC1CCN(Br)C(=O)C1: hydrogenation of the C=C bond, -30.2, -22.0
- C=CC1CCN(Br)C(=O)C1 + BrBr -> O=C1CC(C(Br)CBr)CCN1Br: addition of bromine to the C=C bond, -28.9, -17.5
- N#Cc1cc(C(F)F)on1 + C -> Cc1cc(C#N)no1 + FCF: exchange of groups with methane, -2.7, -4.5
- N#Cc1cc(C(F)F)on1 + ClCl -> N#Cc1cc(C(F)(F)Cl)on1 + Cl: chlorination of a saturated carbon, -27.7, -26.6
- COCOC(=O)NCO + ClCl -> COC(Cl)OC(=O)NCO + Cl: chlorination of a saturated carbon, -31.9, -31.1
- COCOC(=O)NCO + O -> COCOC(=O)O + NCO: hydrolysis of the C(=O)-N bond, 7.7, 6.4
- N=C(S)CC1CO1 + C -> CCC1CO1 + N=CS: exchange of groups with methane, 8.6, 6.5
- N=C(S)CC1CO1 + [H][H] -> NC(S)CC1CO1: hydrogenation of the C=N bond, -18.7, -9.8
- CSc1c(O)ccc2onc(S(N)(=O)=O)c12 + ClCl -> CSc1c(O)cc(Cl)c2onc(S(N)(=O)=O)c12 + Cl: chlorination of the aromatic ring, -26.2, -25.8
- CSc1c(O)ccc2onc(S(N)(=O)=O)c12 + O[N+](=O)[O-] -> CSc1c(O)cc([N+](=O)[O-])c2onc(S(N)(=O)=O)c12 + O: nitration of the aromatic ring with nitric acid, -23.0, -21.6
- COC(=O)CC(C)=O + ClCl -> CC(=O)CC(=O)OCCl + Cl: chlorination of a saturated carbon, -28.2, -27.3
- COC(=O)CC(C)=O + ClCl -> COC(=O)CC(=O)CCl + Cl: chlorination of a saturated carbon, -25.9, -24.9